Computed bonds broken and formed (gas phase, 298.15 K, bond dissociation enthalpies in kJ/mol, ±2 kJ/mol)

Cc1cc2ccccc2o1 + ClCl → Cl + Cc1cc2cccc(Cl)c2o1; broken H-C in Cc1cc2ccccc2o1 480.6, Cl-Cl in ClCl 242.0; formed H-Cl in Cl 431.1, C-Cl in Cc1cc2cccc(Cl)c2o1 408.1; ΔH 722.6 - 839.2 = -116.6 kJ/mol